# Bonds broken and formed, computed (isolated molecules, 298.15 K, bond dissociation enthalpies in kJ/mol, ±1.8 kJ/mol)

C=C(O)CC(C)C + [H][H] → O + C=CCC(C)C: ΔH -52.5 kJ/mol
  broken: O-C in C=C(O)CC(C)C 458.5, H-H in [H][H] 435.4
  formed: O-H in O 496.4, C-H in C=CCC(C)C 450.0